Isomers of C5H8O2S (calculated, isolated molecules, 298.15 K, ±0.18 kcal/mol)

| isomer | enthalpy above the lowest of these (kcal/mol) |
| --- | --- |
| C=CO[C@@H](S)/C=C/O | 2.3 |
| C=CO[C@@H](S)/C=C\O | 0.0 |